Tautomeric equilibria (computed, isolated molecules, 298.15 K, ±0.4 kcal/mol)

tautomer A: tautomer B; ΔH (A to B) (kcal/mol); ΔG (A to B) (kcal/mol)
Sc1c[nH]c(C2CC2)n1: Sc1cnc(C2CC2)[nH]1; -0.5; -0.1
Sc1c[nH]c(C2CC2)n1: S=C1CN=C(C2CC2)N1; 2.4; 3.2
Sc1c[nH]c(C2CC2)n1: S=C1CNC(C2CC2)=N1; 6.5; 6.7
Sc1c[nH]c(C2CC2)n1: SC1=NC(C2CC2)=NC1; 9.2; 9.8
Cc1c[nH]c(=O)nc1N: Cc1c[nH]c(=O)[nH]c1=N; 0.0; 0.1
Cc1c[nH]c(=O)nc1N: Cc1cnc(=O)[nH]c1N; 7.8; 7.6
Cc1c[nH]c(=O)nc1N: Cc1cnc(O)[nH]c1=N; 12.7; 13.0
Cc1c[nH]c(=O)nc1N: Cc1cnc(O)nc1N; -1.0; -0.7
CC(C[N+](=O)[O-])OO: CC(C=[N+]([O-])O)OO; 13.3; 12.1